**Computed enthalpies of homolysis (isolated molecules, 298.15 K, from a machine-learned potential, ±2 kJ/mol)**

NC(=O)c1cc(CO)cc(Cl)n1

{"bond": "C-H", "radicals_formed": "NC(=O)c1cc([CH]O)cc(Cl)n1 + hydrogen atom ([H])", "enthalpy_of_homolysis_kj_per_mol": 344}
{"bond": "C-O", "radicals_formed": "[CH2]c1cc(Cl)nc(C(N)=O)c1 + hydroxyl radical ([OH])", "enthalpy_of_homolysis_kj_per_mol": 345}
{"bond": "C-Cl", "radicals_formed": "NC(=O)c1cc(CO)c[c]n1 + chlorine atom ([Cl])", "enthalpy_of_homolysis_kj_per_mol": 391}
{"bond": "C-C", "radicals_formed": "NC(=O)c1c[c]cc(Cl)n1 + [CH2]O", "enthalpy_of_homolysis_kj_per_mol": 418}
{"bond": "C-C", "radicals_formed": "N[C]=O + OCc1c[c]nc(Cl)c1", "enthalpy_of_homolysis_kj_per_mol": 423}
{"bond": "O-H", "radicals_formed": "NC(=O)c1cc(C[O])cc(Cl)n1 + hydrogen atom ([H])", "enthalpy_of_homolysis_kj_per_mol": 441}
{"bond": "C-N", "radicals_formed": "amino radical ([NH2]) + O=[C]c1cc(CO)cc(Cl)n1", "enthalpy_of_homolysis_kj_per_mol": 442}
{"bond": "C-H", "radicals_formed": "NC(=O)c1cc(CO)[c]c(Cl)n1 + hydrogen atom ([H])", "enthalpy_of_homolysis_kj_per_mol": 486}
{"bond": "C-H", "radicals_formed": "NC(=O)c1[c]c(CO)cc(Cl)n1 + hydrogen atom ([H])", "enthalpy_of_homolysis_kj_per_mol": 487}
{"bond": "N-H", "radicals_formed": "[NH]C(=O)c1cc(CO)cc(Cl)n1 + hydrogen atom ([H])", "enthalpy_of_homolysis_kj_per_mol": 488}

C[Si](C)(C)C1CCC=C1C(F)(F)F

{"bond": "C-Si", "radicals_formed": "C[Si](C)C + FC(F)(F)C1=CCC[CH]1", "enthalpy_of_homolysis_kj_per_mol": 316}
{"bond": "C-H", "radicals_formed": "C[Si](C)(C)[C]1CCC=C1C(F)(F)F + hydrogen atom ([H])", "enthalpy_of_homolysis_kj_per_mol": 346}
{"bond": "C-H", "radicals_formed": "C[Si](C)(C)C1C[CH]C=C1C(F)(F)F + hydrogen atom ([H])", "enthalpy_of_homolysis_kj_per_mol": 346}
{"bond": "C-Si", "radicals_formed": "methyl radical ([CH3]) + C[Si](C)C1CCC=C1C(F)(F)F", "enthalpy_of_homolysis_kj_per_mol": 387}
{"bond": "C-H", "radicals_formed": "C[Si](C)(C)C1[CH]CC=C1C(F)(F)F + hydrogen atom ([H])", "enthalpy_of_homolysis_kj_per_mol": 395}
{"bond": "C-H", "radicals_formed": "[CH2][Si](C)(C)C1CCC=C1C(F)(F)F + hydrogen atom ([H])", "enthalpy_of_homolysis_kj_per_mol": 423}
{"bond": "C-C", "radicals_formed": "C[Si](C)(C)C1[C]=CCC1 + F[C](F)F", "enthalpy_of_homolysis_kj_per_mol": 471}
{"bond": "C-H", "radicals_formed": "C[Si](C)(C)C1CC[C]=C1C(F)(F)F + hydrogen atom ([H])", "enthalpy_of_homolysis_kj_per_mol": 481}
{"bond": "C-F", "radicals_formed": "C[Si](C)(C)C1CCC=C1[C](F)F + fluorine atom ([F])", "enthalpy_of_homolysis_kj_per_mol": 486}